Reaction thermochemistry, calculated (gas phase, 298.15 K, machine-learned potential, ±2 kJ/mol)

reaction: type | ΔH (kJ/mol)
CP(C)N1CC1CF + chlorine (ClCl) ⇌ CP(C)N1CC1C(F)Cl + hydrogen chloride (Cl): chlorination of a saturated carbon | -131
CP(C)N1CC1CF + methane (C) ⇌ CC1CN1P(C)C + fluoromethane (CF): exchange of groups with methane | 21
CP(C)N1CC1CF + chlorine (ClCl) ⇌ CP(C)N1C(Cl)C1CF + hydrogen chloride (Cl): chlorination of a saturated carbon | -121
CN(C)C1CNC1=O + chlorine (ClCl) ⇌ CN(C)C1(Cl)CNC1=O + hydrogen chloride (Cl): chlorination of a saturated carbon | -142
CN(C)C1CNC1=O + chlorine (ClCl) ⇌ CN(CCl)C1CNC1=O + hydrogen chloride (Cl): chlorination of a saturated carbon | -142
O=C=CC=CB(O)O + methane (C) ⇌ ketene (C=C=O) + CC=CB(O)O: exchange of groups with methane | 24
O=C=CC=CB(O)O + hydrogen bromide (Br) ⇌ O=C=CCC(Br)B(O)O: addition of hydrogen bromide to the C=C bond | -43
O=C=CC=CB(O)O + bromine (BrBr) ⇌ O=C=CC(Br)C(Br)B(O)O: addition of bromine to the C=C bond | -88
O=C=CC=CB(O)O + hydrogen chloride (Cl) ⇌ O=C=CC(Cl)CB(O)O: addition of hydrogen chloride to the C=C bond | -38
O=C=CC=CB(O)O + ethylene (C=C) ⇌ O=C1C=CC(B(O)O)CC1: Diels-Alder reaction with ethylene | -182
O=C=CC=CB(O)O + hydrogen chloride (Cl) ⇌ O=C=CCC(Cl)B(O)O: addition of hydrogen chloride to the C=C bond | -38
O=C=CC=CB(O)O + methane (C) ⇌ C=CB(O)O + CC=C=O: exchange of groups with methane | 46
O=C=CC=CB(O)O + water (O) ⇌ O=C=CCC(O)B(O)O: addition of water to the C=C bond | -14